## Computed heats of reaction (gas phase, 298.15 K, machine-learned potential, ±0.03 eV)

reaction: heat of reaction (eV), ΔG (eV)
CC(C)(C)COc1cccc(Cl)c1 + ClCl ⇌ CC(C)(C)COc1cc(Cl)cc(Cl)c1 + Cl: -1.246, -1.221
CC(C)(C)COc1cccc(Cl)c1 + C ⇌ CC(C)C + CCOc1cccc(Cl)c1: 0.235, 0.139
CC(C)(C)COc1cccc(Cl)c1 + O[N+](=O)[O-] ⇌ CC(C)(C)COc1ccc([N+](=O)[O-])c(Cl)c1 + O: -1.048, -0.980
CC(C)(C)COc1cccc(Cl)c1 + ClCl ⇌ CC(C)(C)COc1cc(Cl)ccc1Cl + Cl: -1.199, -1.175
CC(C)(C)COc1cccc(Cl)c1 + O[N+](=O)[O-] ⇌ CC(C)(C)COc1cccc(Cl)c1[N+](=O)[O-] + O: -0.958, -0.903
CC(C)(C)COc1cccc(Cl)c1 + ClCl ⇌ CC(C)(CCl)COc1cccc(Cl)c1 + Cl: -1.249, -1.209
CC(C)(C)COc1cccc(Cl)c1 + C ⇌ CC + CC(C)COc1cccc(Cl)c1: 0.235, 0.171
CC(C)(C)COc1cccc(Cl)c1 + ClCl ⇌ CC(C)(C)C(Cl)Oc1cccc(Cl)c1 + Cl: -1.370, -1.328
NC(F)(F)c1c[nH]nn1 + ClCl ⇌ NC(F)(F)c1nn[nH]c1Cl + Cl: -0.990, -0.961
NC(F)(F)c1c[nH]nn1 + O[N+](=O)[O-] ⇌ NC(F)(F)c1nn[nH]c1[N+](=O)[O-] + O: -0.782, -0.714
NC(F)(F)c1c[nH]nn1 + C ⇌ Cc1c[nH]nn1 + NC(F)F: 0.190, 0.066
COCCC(=O)OCP(C)C + ClCl ⇌ COCC(Cl)C(=O)OCP(C)C + Cl: -1.103, -1.081
COCCC(=O)OCP(C)C + C ⇌ CCCOC + CP(C)COC=O: 0.476, 0.346
COCCC(=O)OCP(C)C + ClCl ⇌ COCCC(=O)OCP(C)CCl + Cl: -1.122, -1.080
COCCC(=O)OCP(C)C + C ⇌ CC(=O)OCP(C)C + CCOC: 0.142, -0.004
COCCC(=O)OCP(C)C + O ⇌ COCCC(=O)O + CP(C)CO: 0.261, 0.150
CC(CCC(=O)O)C(F)(F)F + C ⇌ CCC(F)(F)F + CCCC(=O)O: 0.125, -0.004
CC(CCC(=O)O)C(F)(F)F + ClCl ⇌ CC(CC(Cl)C(=O)O)C(F)(F)F + Cl: -1.094, -1.080
CC(CCC(=O)O)C(F)(F)F ⇌ CCC(C)C(F)(F)F + O=C=O: -0.294, -0.782
CC(CCC(=O)O)C(F)(F)F + CO ⇌ COC(=O)CCC(C)C(F)(F)F + O: -0.214, -0.164
CC(CCC(=O)O)C(F)(F)F + C ⇌ CC(=O)O + CCC(C)C(F)(F)F: 0.100, -0.041
CC(CCC(=O)O)C(F)(F)F + ClCl ⇌ O=C(O)CCC(CCl)C(F)(F)F + Cl: -1.128, -1.097
CC(CCC(=O)O)C(F)(F)F + CN ⇌ CNC(=O)CCC(C)C(F)(F)F + O: -0.300, -0.273
C#Cc1cccc(NCN)c1 + O[N+](=O)[O-] ⇌ C#Cc1cc(NCN)cc([N+](=O)[O-])c1 + O: -1.310, -1.248
C#Cc1cccc(NCN)c1 + C ⇌ C#C + Cc1cccc(NCN)c1: 0.356, 0.328
C#Cc1cccc(NCN)c1 + ClCl ⇌ C#Cc1cc(NCN)ccc1Cl + Cl: -1.212, -1.187
C#Cc1cccc(NCN)c1 + [H][H] ⇌ C=Cc1cccc(NCN)c1: -1.770, -1.390
C#Cc1cccc(NCN)c1 + ClCl ⇌ C#Cc1cccc(NCN)c1Cl + Cl: -1.278, -1.244
C#Cc1cccc(NCN)c1 + ClCl ⇌ C#Cc1cccc(NC(N)Cl)c1 + Cl: -1.471, -1.444
C#Cc1cccc(NCN)c1 + O[N+](=O)[O-] ⇌ C#Cc1cccc(NCN)c1[N+](=O)[O-] + O: -1.145, -1.068